Computed isomers (isolated molecules, 298.15 K, machine-learned potential, ±2 kJ/mol):

**C8H11NO3**

isomer	relative enthalpy (kJ/mol)
CCCOc1cc[nH]c1C(=O)O	0.0
CC(=O)N/C=C\[C@H](C=O)[C@H]1CO1	159.1
O=C(O)[C@H]1C(=O)N[C@@H]1C1CCC1	56.7

**C6H8N6**

isomer	relative enthalpy (kJ/mol)
C(=N\[C@]12CC[C@H]1N2)/c1nn[nH]n1	335.3
c1n[nH]c(NCc2c[nH]cn2)n1	0.0
Cc1nc(Cn2cnnc2)n[nH]1	49.9